# Bond dissociation enthalpies of CC(=O)c1ccnc(N(C)C)n1 (calculated, isolated molecules, 298.15 K, ±2 kJ/mol)

| bond | radicals formed | bond dissociation enthalpy (kJ/mol) |
| --- | --- | --- |
| C-N | C[N]c1nccc(C(C)=O)n1 + [CH3] | 346.6 |
| C-C | [CH3] + CN(C)c1nccc([C]=O)n1 | 370.9 |
| C-H | [CH2]N(C)c1nccc(C(C)=O)n1 + [H] | 381.1 |
| C-C | C[C]=O + CN(C)c1n[c]ccn1 | 382.4 |
| C-H | [CH2]C(=O)c1ccnc(N(C)C)n1 + [H] | 399.7 |
| C-N | CC(=O)c1ccn[c]n1 + C[N]C | 432.9 |
| C-H | CC(=O)c1c[c]nc(N(C)C)n1 + [H] | 443.8 |
| C-H | CC(=O)c1[c]cnc(N(C)C)n1 + [H] | 491.5 |